**Tautomeric equilibria, calculated (gas phase, 298.15 K, machine-learned potential, ±0.02 eV)**

tautomer A,tautomer B,ΔH (A to B) (eV),ΔG (A to B) (eV),B at equilibrium (%)
CC(=O)COC(=O)C(N)C1CC1,C=C(O)COC(O)=C(N)C1CC1,1.432,1.473,<1
CC(=O)COC(=O)C(N)C1CC1,CC(O)=COC(O)C(=N)C1CC1,1.028,1.080,<1
CC(=O)COC(=O)C(N)C1CC1,CC(=O)COC(O)C(=N)C1CC1,0.807,0.830,<1
CC(=O)COC(=O)C(N)C1CC1,CC(O)=COC(O)=C(N)C1CC1,1.446,1.459,<1
Nc1ccncc1Br,N=c1cc[nH]cc1Br,0.722,0.716,<1
Sc1ccc2ccc(Cl)nc2c1,S=c1ccc2ccc(Cl)[nH]c-2c1,0.851,0.865,<1
Sc1ccc2ccc(Cl)nc2c1,S=C1C=Cc2ccc(Cl)nc2C1,0.725,0.723,<1
COc1ccc(CCC(Cl)C(C)=O)cc1,COc1ccc(CCC(Cl)=C(C)O)cc1,0.256,0.286,<1
COc1ccc(CCC(Cl)C(C)=O)cc1,C=C(O)C(Cl)CCc1ccc(OC)cc1,0.464,0.506,<1